# Computed enthalpies of isomers of C12H16ClN5O3 (gas phase, 298.15 K, machine-learned potential, ±0.3 kcal/mol)

isomer,enthalpy above the lowest of these (kcal/mol)
COC(=O)[C@@]1([C@@H](N)NC(C)=O)CCc2ncnc(Cl)c2N1,0.0
COC(=O)[C@@]1([C@H](N)NC(C)=O)CCc2ncnc(Cl)c2N1,1.6